Enthalpies of homolysis, calculated (isolated molecules, 298.15 K, some bonds left out, from a machine-learned potential, ±0.5 kcal/mol)

**CCCOc1cccc(C=O)c1**

{"bond": "C-C", "radicals_formed": "[CH3] + [CH2]COc1cccc(C=O)c1", "enthalpy_of_homolysis_kcal_per_mol": 90.8}
{"bond": "C-C", "radicals_formed": "[CH2]C + [CH2]Oc1cccc(C=O)c1", "enthalpy_of_homolysis_kcal_per_mol": 88.6}
{"bond": "C-O", "radicals_formed": "[CH2]CC + [O]c1cccc(C=O)c1", "enthalpy_of_homolysis_kcal_per_mol": 69.7}
{"bond": "C-O", "radicals_formed": "CCC[O] + O=Cc1c[c]ccc1", "enthalpy_of_homolysis_kcal_per_mol": 103.1}
{"bond": "C-C", "radicals_formed": "CCCOc1c[c]ccc1 + [CH]=O", "enthalpy_of_homolysis_kcal_per_mol": 99.6}
{"bond": "C-H", "radicals_formed": "[CH2]CCOc1cccc(C=O)c1 + [H]", "enthalpy_of_homolysis_kcal_per_mol": 101.8}
{"bond": "C-H", "radicals_formed": "C[CH]COc1cccc(C=O)c1 + [H]", "enthalpy_of_homolysis_kcal_per_mol": 100.0}
{"bond": "C-H", "radicals_formed": "CC[CH]Oc1cccc(C=O)c1 + [H]", "enthalpy_of_homolysis_kcal_per_mol": 97.1}
{"bond": "C-H", "radicals_formed": "CCCOc1[c]ccc(C=O)c1 + [H]", "enthalpy_of_homolysis_kcal_per_mol": 113.6}
{"bond": "C-H", "radicals_formed": "CCCOc1c[c]cc(C=O)c1 + [H]", "enthalpy_of_homolysis_kcal_per_mol": 113.0}
{"bond": "C-H", "radicals_formed": "CCCOc1cc[c]c(C=O)c1 + [H]", "enthalpy_of_homolysis_kcal_per_mol": 114.4}
{"bond": "C-H", "radicals_formed": "CCCOc1cccc([C]=O)c1 + [H]", "enthalpy_of_homolysis_kcal_per_mol": 91.2}
{"bond": "C-H", "radicals_formed": "CCCOc1[c]c(C=O)ccc1 + [H]", "enthalpy_of_homolysis_kcal_per_mol": 114.3}

**N#Cc1ccnc(C#N)c1**

{"bond": "C-C", "radicals_formed": "[C]#N + N#Cc1c[c]ccn1", "enthalpy_of_homolysis_kcal_per_mol": 129.5}
{"bond": "C-C", "radicals_formed": "N#Cc1c[c]ncc1 + [C]#N", "enthalpy_of_homolysis_kcal_per_mol": 124.5}
{"bond": "C-H", "radicals_formed": "N#Cc1[c]cnc(C#N)c1 + [H]", "enthalpy_of_homolysis_kcal_per_mol": 115.8}
{"bond": "C-H", "radicals_formed": "N#Cc1c[c]nc(C#N)c1 + [H]", "enthalpy_of_homolysis_kcal_per_mol": 109.1}
{"bond": "C-H", "radicals_formed": "N#Cc1[c]c(C#N)ncc1 + [H]", "enthalpy_of_homolysis_kcal_per_mol": 116.5}

**O=C(O)COCOCc1ccco1**

{"bond": "C-O", "radicals_formed": "O=[C]COCOCc1ccco1 + [OH]", "enthalpy_of_homolysis_kcal_per_mol": 110.0}
{"bond": "C-C", "radicals_formed": "O=[C]O + [CH2]OCOCc1ccco1", "enthalpy_of_homolysis_kcal_per_mol": 88.0}
{"bond": "C-O", "radicals_formed": "[CH2]C(=O)O + [O]COCc1ccco1", "enthalpy_of_homolysis_kcal_per_mol": 79.0}
{"bond": "C-O", "radicals_formed": "[O]CC(=O)O + [CH2]OCc1ccco1", "enthalpy_of_homolysis_kcal_per_mol": 90.9}
{"bond": "C-O", "radicals_formed": "[CH2]OCC(=O)O + [O]Cc1ccco1", "enthalpy_of_homolysis_kcal_per_mol": 91.4}
{"bond": "C-O", "radicals_formed": "[O]COCC(=O)O + [CH2]c1ccco1", "enthalpy_of_homolysis_kcal_per_mol": 68.2}
{"bond": "C-C", "radicals_formed": "[CH2]OCOCC(=O)O + [c]1ccco1", "enthalpy_of_homolysis_kcal_per_mol": 108.8}
{"bond": "O-H", "radicals_formed": "[O]C(=O)COCOCc1ccco1 + [H]", "enthalpy_of_homolysis_kcal_per_mol": 110.9}
{"bond": "C-H", "radicals_formed": "O=C(O)[CH]OCOCc1ccco1 + [H]", "enthalpy_of_homolysis_kcal_per_mol": 90.2}
{"bond": "C-H", "radicals_formed": "O=C(O)CO[CH]OCc1ccco1 + [H]", "enthalpy_of_homolysis_kcal_per_mol": 98.5}
{"bond": "C-H", "radicals_formed": "O=C(O)COCO[CH]c1ccco1 + [H]", "enthalpy_of_homolysis_kcal_per_mol": 86.8}
{"bond": "C-H", "radicals_formed": "O=C(O)COCOCc1[c]cco1 + [H]", "enthalpy_of_homolysis_kcal_per_mol": 120.0}
{"bond": "C-H", "radicals_formed": "O=C(O)COCOCc1c[c]co1 + [H]", "enthalpy_of_homolysis_kcal_per_mol": 120.2}
{"bond": "C-H", "radicals_formed": "O=C(O)COCOCc1cc[c]o1 + [H]", "enthalpy_of_homolysis_kcal_per_mol": 120.5}

**OCN=CCC(F)(F)F**

{"bond": "C-O", "radicals_formed": "[OH] + [CH2]N=CCC(F)(F)F", "enthalpy_of_homolysis_kcal_per_mol": 85.4}
{"bond": "C-N", "radicals_formed": "[CH2]O + [N]=CCC(F)(F)F", "enthalpy_of_homolysis_kcal_per_mol": 76.6}
{"bond": "C-C", "radicals_formed": "[CH]=NCO + [CH2]C(F)(F)F", "enthalpy_of_homolysis_kcal_per_mol": 92.9}
{"bond": "C-C", "radicals_formed": "[CH2]C=NCO + F[C](F)F", "enthalpy_of_homolysis_kcal_per_mol": 89.2}
{"bond": "C-F", "radicals_formed": "OCN=CC[C](F)F + [F]", "enthalpy_of_homolysis_kcal_per_mol": 127.6}
{"bond": "O-H", "radicals_formed": "[O]CN=CCC(F)(F)F + [H]", "enthalpy_of_homolysis_kcal_per_mol": 104.9}
{"bond": "C-H", "radicals_formed": "O[CH]N=CCC(F)(F)F + [H]", "enthalpy_of_homolysis_kcal_per_mol": 78.1}
{"bond": "C-H", "radicals_formed": "OCN=[C]CC(F)(F)F + [H]", "enthalpy_of_homolysis_kcal_per_mol": 99.6}
{"bond": "C-H", "radicals_formed": "OCN=C[CH]C(F)(F)F + [H]", "enthalpy_of_homolysis_kcal_per_mol": 92.2}

**CCNC(=O)C(CCN)C(C)(C)C**

{"bond": "C-C", "radicals_formed": "[CH3] + [CH2]NC(=O)C(CCN)C(C)(C)C", "enthalpy_of_homolysis_kcal_per_mol": 83.3}
{"bond": "C-N", "radicals_formed": "[CH2]C + CC(C)(C)C(CCN)C([NH])=O", "enthalpy_of_homolysis_kcal_per_mol": 94.7}
{"bond": "C-N", "radicals_formed": "CC[NH] + CC(C)(C)C([C]=O)CCN", "enthalpy_of_homolysis_kcal_per_mol": 97.3}
{"bond": "C-C", "radicals_formed": "CCN[C]=O + CC(C)(C)[CH]CCN", "enthalpy_of_homolysis_kcal_per_mol": 86.8}
{"bond": "C-C", "radicals_formed": "CCNC(=O)[CH]C(C)(C)C + [CH2]CN", "enthalpy_of_homolysis_kcal_per_mol": 84.0}
{"bond": "C-C", "radicals_formed": "[CH2]C(C(=O)NCC)C(C)(C)C + [CH2]N", "enthalpy_of_homolysis_kcal_per_mol": 82.5}
{"bond": "C-N", "radicals_formed": "[CH2]CC(C(=O)NCC)C(C)(C)C + [NH2]", "enthalpy_of_homolysis_kcal_per_mol": 86.1}
{"bond": "C-C", "radicals_formed": "CCNC(=O)[CH]CCN + C[C](C)C", "enthalpy_of_homolysis_kcal_per_mol": 79.7}
{"bond": "C-C", "radicals_formed": "CCNC(=O)C(CCN)[C](C)C + [CH3]", "enthalpy_of_homolysis_kcal_per_mol": 85.1}
{"bond": "C-H", "radicals_formed": "[CH2]CNC(=O)C(CCN)C(C)(C)C + [H]", "enthalpy_of_homolysis_kcal_per_mol": 101.4}
{"bond": "C-H", "radicals_formed": "C[CH]NC(=O)C(CCN)C(C)(C)C + [H]", "enthalpy_of_homolysis_kcal_per_mol": 92.7}
{"bond": "N-H", "radicals_formed": "CC[N]C(=O)C(CCN)C(C)(C)C + [H]", "enthalpy_of_homolysis_kcal_per_mol": 108.2}
{"bond": "C-H", "radicals_formed": "CCNC(=O)[C](CCN)C(C)(C)C + [H]", "enthalpy_of_homolysis_kcal_per_mol": 93.6}
{"bond": "C-H", "radicals_formed": "CCNC(=O)C([CH]CN)C(C)(C)C + [H]", "enthalpy_of_homolysis_kcal_per_mol": 97.4}
{"bond": "C-H", "radicals_formed": "CCNC(=O)C(C[CH]N)C(C)(C)C + [H]", "enthalpy_of_homolysis_kcal_per_mol": 91.1}
{"bond": "N-H", "radicals_formed": "CCNC(=O)C(CC[NH])C(C)(C)C + [H]", "enthalpy_of_homolysis_kcal_per_mol": 99.3}
{"bond": "C-H", "radicals_formed": "[CH2]C(C)(C)C(CCN)C(=O)NCC + [H]", "enthalpy_of_homolysis_kcal_per_mol": 101.5}

**CSC1CCCC(Br)N1CC1(Br)Cc2c(C(F)(F)F)cc(C)cc21**

{"bond": "C-S", "radicals_formed": "[CH3] + Cc1cc(C(F)(F)F)c2c(c1)C(Br)(CN1C([S])CCCC1Br)C2", "enthalpy_of_homolysis_kcal_per_mol": 72.9}
{"bond": "C-Br", "radicals_formed": "CSC1CCC[CH]N1CC1(Br)Cc2c(C(F)(F)F)cc(C)cc21 + [Br]", "enthalpy_of_homolysis_kcal_per_mol": 71.3}
{"bond": "C-N", "radicals_formed": "CSC1CCCC(Br)[N]1 + [CH2]C1(Br)Cc2c(C(F)(F)F)cc(C)cc21", "enthalpy_of_homolysis_kcal_per_mol": 84.3}
{"bond": "C-C", "radicals_formed": "[CH2]N1C(Br)CCCC1SC + Cc1cc2c(c(C(F)(F)F)c1)C[C]2Br", "enthalpy_of_homolysis_kcal_per_mol": 78.2}
{"bond": "C-Br", "radicals_formed": "CSC1CCCC(Br)N1C[C]1Cc2c1cc(C)cc2C(F)(F)F + [Br]", "enthalpy_of_homolysis_kcal_per_mol": 61.7}
{"bond": "C-C", "radicals_formed": "CSC1CCCC(Br)N1CC1(Br)Cc2[c]cc(C)cc21 + F[C](F)F", "enthalpy_of_homolysis_kcal_per_mol": 110.6}
{"bond": "C-F", "radicals_formed": "CSC1CCCC(Br)N1CC1(Br)Cc2c([C](F)F)cc(C)cc21 + [F]", "enthalpy_of_homolysis_kcal_per_mol": 118.3}
{"bond": "C-C", "radicals_formed": "CSC1CCCC(Br)N1CC1(Br)Cc2c(C(F)(F)F)c[c]cc21 + [CH3]", "enthalpy_of_homolysis_kcal_per_mol": 103.7}
{"bond": "C-H", "radicals_formed": "[CH2]SC1CCCC(Br)N1CC1(Br)Cc2c(C(F)(F)F)cc(C)cc21 + [H]", "enthalpy_of_homolysis_kcal_per_mol": 94.1}
{"bond": "C-H", "radicals_formed": "CS[C]1CCCC(Br)N1CC1(Br)Cc2c(C(F)(F)F)cc(C)cc21 + [H]", "enthalpy_of_homolysis_kcal_per_mol": 87.6}
{"bond": "C-H", "radicals_formed": "CSC1C[CH]CC(Br)N1CC1(Br)Cc2c(C(F)(F)F)cc(C)cc21 + [H]", "enthalpy_of_homolysis_kcal_per_mol": 100.2}
{"bond": "C-H", "radicals_formed": "CSC1CCC[C](Br)N1CC1(Br)Cc2c(C(F)(F)F)cc(C)cc21 + [H]", "enthalpy_of_homolysis_kcal_per_mol": 94.8}
{"bond": "C-H", "radicals_formed": "CSC1CCCC(Br)N1[CH]C1(Br)Cc2c(C(F)(F)F)cc(C)cc21 + [H]", "enthalpy_of_homolysis_kcal_per_mol": 92.6}
{"bond": "C-H", "radicals_formed": "CSC1CCCC(Br)N1CC1(Br)[CH]c2c(C(F)(F)F)cc(C)cc21 + [H]", "enthalpy_of_homolysis_kcal_per_mol": 92.9}
{"bond": "C-H", "radicals_formed": "CSC1CCCC(Br)N1CC1(Br)Cc2c(C(F)(F)F)[c]c(C)cc21 + [H]", "enthalpy_of_homolysis_kcal_per_mol": 113.7}
{"bond": "C-H", "radicals_formed": "[CH2]c1cc(C(F)(F)F)c2c(c1)C(Br)(CN1C(Br)CCCC1SC)C2 + [H]", "enthalpy_of_homolysis_kcal_per_mol": 90.7}

**CC(=O)N(S)C(=O)O**

{"bond": "C-C", "radicals_formed": "[CH3] + O=[C]N(S)C(=O)O", "enthalpy_of_homolysis_kcal_per_mol": 91.3}
{"bond": "C-N", "radicals_formed": "C[C]=O + O=C(O)[N]S", "enthalpy_of_homolysis_kcal_per_mol": 75.0}
{"bond": "N-S", "radicals_formed": "CC(=O)[N]C(=O)O + [SH]", "enthalpy_of_homolysis_kcal_per_mol": 74.5}
{"bond": "C-N", "radicals_formed": "CC(=O)[N]S + O=[C]O", "enthalpy_of_homolysis_kcal_per_mol": 77.5}
{"bond": "C-O", "radicals_formed": "CC(=O)N(S)[C]=O + [OH]", "enthalpy_of_homolysis_kcal_per_mol": 107.7}
{"bond": "C-H", "radicals_formed": "[CH2]C(=O)N(S)C(=O)O + [H]", "enthalpy_of_homolysis_kcal_per_mol": 98.1}
{"bond": "S-H", "radicals_formed": "CC(=O)N([S])C(=O)O + [H]", "enthalpy_of_homolysis_kcal_per_mol": 78.8}

**OCc1c[nH]nn1**

{"bond": "C-O", "radicals_formed": "[OH] + [CH2]c1c[nH]nn1", "enthalpy_of_homolysis_kcal_per_mol": 84.1}
{"bond": "C-C", "radicals_formed": "[CH2]O + [c]1c[nH]nn1", "enthalpy_of_homolysis_kcal_per_mol": 107.6}
{"bond": "O-H", "radicals_formed": "[O]Cc1c[nH]nn1 + [H]", "enthalpy_of_homolysis_kcal_per_mol": 105.5}
{"bond": "C-H", "radicals_formed": "O[CH]c1c[nH]nn1 + [H]", "enthalpy_of_homolysis_kcal_per_mol": 86.9}
{"bond": "C-H", "radicals_formed": "OCc1[c][nH]nn1 + [H]", "enthalpy_of_homolysis_kcal_per_mol": 121.6}
{"bond": "N-H", "radicals_formed": "OCC1=C[N]N=N1 + [H]", "enthalpy_of_homolysis_kcal_per_mol": 105.5}